Calculated positions (Å) and forces (meV/Å, ±9), distorted molecules. Atoms in the order of the SMILES, hydrogens last

Cl/C=C\C=C\Br:

Energy above the relaxed shape: 2671 meV

atom x y z Fx Fy Fz
Cl1 2.784 -0.049 -0.497 -64 29 18
C2 1.559 1.070 -0.032 52 -627 -152
C3 0.273 0.739 0.118 376 5359 1134
C4 -0.484 -0.343 0.008 11645 -7359 -3661
C5 -1.588 -0.819 0.093 -9569 -1023 1433
Br6 -2.351 -2.514 -0.153 494 206 -39
H7 1.928 2.070 0.126 -102 -32 13
H8 -0.401 1.533 0.413 465 1123 168
H9 0.380 -1.384 -0.374 -2115 2623 949
H10 -2.300 -0.063 0.386 -1183 -300 136

On1ccnn1:

Energy above the relaxed shape: 3146 meV

atom x y z Fx Fy Fz
O1 -1.511 -0.888 1.056 -4462 1622 825
N2 -0.492 -0.427 0.412 4874 -1147 -126
C3 -0.240 0.797 -0.326 -7041 -2128 4870
C4 1.060 0.677 -0.536 1991 4230 -5144
N5 1.452 -0.506 -0.339 4443 -5691 3800
N6 0.657 -1.316 0.624 -1414 7032 -6113
H7 -1.249 -1.703 1.444 613 -1135 340
H8 -1.159 1.456 -0.198 1905 -430 -764
H9 1.595 1.461 -1.319 -910 -2354 2313

O=S(=O)(O)Oc1cccc(CS)c1:

Energy above the relaxed shape: 1713 meV

atom x y z Fx Fy Fz
O1 4.335 0.027 -0.873 4349 -1160 -149
S2 3.026 0.369 -0.849 -6547 1121 -1368
O3 2.124 0.294 -1.981 1460 125 946
O4 2.906 1.836 -0.298 993 -147 579
O5 2.366 -0.474 0.294 -1325 -107 992
C6 0.950 -0.235 0.624 1320 716 -307
C7 0.652 0.655 1.652 -1813 -2480 -2028
C8 -0.742 0.760 1.900 6682 4879 6187
C9 -1.658 0.205 1.269 -6395 -4735 -5893
C10 -1.419 -0.671 0.146 6162 2587 2784
C11 -2.311 -1.242 -0.711 -6219 -3299 -2113
S12 -2.986 -0.138 -2.102 -333 -870 1416
C13 -0.033 -0.866 -0.150 -370 -308 -457
H14 2.166 2.278 -0.694 -687 225 -417
H15 1.353 1.026 2.313 1369 911 927
H16 -0.945 1.367 2.812 -218 -383 -885
H17 -2.694 0.351 1.485 -515 195 409
H18 -2.005 -2.224 -1.118 310 846 -205
H19 -3.271 -1.587 -0.160 1174 907 -746
H20 -1.792 -0.018 -2.588 1084 330 -720
H21 0.304 -1.483 -1.026 -480 650 1047

CN(C)CO[SiH2]N:

Energy above the relaxed shape: 4532 meV

atom x y z Fx Fy Fz
C1 -0.807 0.132 -1.392 -21 -1628 -1593
N2 -0.602 0.417 0.065 1118 548 -3971
C3 -1.429 1.548 0.400 -4041 -1664 -5883
C4 -0.847 -0.811 0.743 14130 8816 7339
O5 0.253 -1.642 0.689 510 -1332 -950
Si6 1.884 -1.224 0.726 -5082 9657 -821
N7 2.524 -0.302 -0.648 122 -5038 4920
H8 -1.927 -0.127 -1.492 1444 267 -373
H9 -0.159 -0.798 -1.865 -1593 2179 1788
H10 -0.564 0.974 -2.101 -294 -520 1164
H11 -1.238 1.863 1.281 1360 2069 6092
H12 -2.553 1.229 0.372 1387 491 153
H13 -1.440 2.458 -0.304 756 -1697 648
H14 -1.637 -1.150 0.654 -13273 -6803 -2571
H15 -0.888 -0.367 1.911 -83 -1217 -2209
H16 1.799 -0.016 1.841 451 -1793 -991
H17 2.504 -2.275 0.995 3459 -5610 1182
H18 2.167 0.522 -0.855 -1755 4238 -1402
H19 2.993 -0.829 -1.284 1404 -966 -2521